**Conformers (calculated, gas phase, atoms numbered as in the SMILES, hydrogens last, from a machine-learned potential, ±0.1 kcal/mol)**

O/N=C/[C@@H]1CCC[C@H]2CCOC[C@@H]21:

conformer,shape,ΔE (kcal/mol)
1,H14-O1-N2-C3 -180°; N2-C3-C4-C5 -118°,0.00
2,H14-O1-N2-C3 180°; N2-C3-C4-C5 -114°,0.69
3,H14-O1-N2-C3 -179°; N2-C3-C4-C5 -15°,0.71
4,H14-O1-N2-C3 179°; N2-C3-C4-C5 16°,0.91
5,H14-O1-N2-C3 -180°; N2-C3-C4-C5 -125°,1.29

O/N=C/[C@@H]1CCC[C@H]2CCOC[C@H]21:

conformer,shape,ΔE (kcal/mol)
1,H14-O1-N2-C3 -179°; N2-C3-C4-C5 130°; C3 on C4 axial; C9 on C8 equatorial; C12 on C13 axial; C7 on C8 axial; C4 on C13 equatorial,0.00
2,H14-O1-N2-C3 -180°; N2-C3-C4-C5 -6°; C3 on C4 axial; C9 on C8 equatorial; C12 on C13 axial; C7 on C8 axial; C4 on C13 equatorial,0.11
3,H14-O1-N2-C3 -180°; N2-C3-C4-C5 -115°; C3 on C4 axial; C9 on C8 equatorial; C12 on C13 axial; C7 on C8 axial; C4 on C13 equatorial,0.54